# Calculated bond lengths and angles (isolated molecules, atoms numbered as in the SMILES, hydrogens last)

## O=S(=O)(N[C@@]12CN[C@@H]1NC2)c1ccco1

| bond | length (Å) |
| --- | --- |
| O1=S2 | 1.423 |
| S2=O3 | 1.421 |
| S2-N4 | 1.633 |
| N4-C5 | 1.441 |
| C5-C6 | 1.554 |
| C6-N7 | 1.486 |
| N7-C8 | 1.458 |
| C8-N9 | 1.482 |
| N9-C10 | 1.492 |
| S2-C11 | 1.744 |
| C11:C12 | 1.357 |
| C12:C13 | 1.429 |
| C13:C14 | 1.357 |
| C14:O15 | 1.358 |
| C8-C5 | 1.547 |
| O15:C11 | 1.358 |
| C10-C5 | 1.531 |
| N4-H16 | 1.013 |
| C6-H17 | 1.090 |
| C6-H18 | 1.091 |
| N7-H19 | 1.012 |
| C8-H20 | 1.088 |
| N9-H21 | 1.010 |
| C10-H22 | 1.088 |
| C10-H23 | 1.088 |
| C12-H24 | 1.075 |
| C13-H25 | 1.075 |
| C14-H26 | 1.074 |

| angle | value (degrees) |
| --- | --- |
| O1-S2-O3 | 123.0 |
| O1-S2-N4 | 107.5 |
| O1-S2-C11 | 104.6 |
| O3-S2-N4 | 106.1 |
| O3-S2-C11 | 108.8 |
| N4-S2-C11 | 105.6 |
| S2-N4-C5 | 119.0 |
| N4-C5-C6 | 120.1 |
| N4-C5-C8 | 122.5 |
| N4-C5-C10 | 118.2 |
| C6-C5-C8 | 85.6 |
| C6-C5-C10 | 114.2 |
| C8-C5-C10 | 87.5 |
| C5-C6-N7 | 89.5 |

## O=S(=O)(N[C@]12CSC[C@]1(/N=N/c1cnoc1)CCS2)c1cnsn1

| bond | length (Å) |
| --- | --- |
| O1=S2 | 1.425 |
| S2=O3 | 1.424 |
| S2-N4 | 1.618 |
| N4-C5 | 1.475 |
| C5-C6 | 1.520 |
| C6-S7 | 1.836 |
| S7-C8 | 1.842 |
| C8-C9 | 1.523 |
| C9-N10 | 1.486 |
| N10=N11 | 1.247 |
| N11-C12 | 1.400 |
| C12:C13 | 1.426 |
| C13:N14 | 1.303 |
| N14:O15 | 1.404 |
| O15:C16 | 1.332 |
| C9-C17 | 1.515 |
| C17-C18 | 1.538 |
| C18-S19 | 1.841 |
| S2-C20 | 1.768 |
| C20:C21 | 1.417 |
| C21:N22 | 1.321 |
| N22:S23 | 1.625 |
| S23:N24 | 1.627 |
| C9-C5 | 1.545 |
| C16:C12 | 1.358 |
| N24:C20 | 1.318 |
| S19-C5 | 1.803 |
| N4-H25 | 1.014 |
| C6-H26 | 1.087 |
| C6-H27 | 1.084 |
| C8-H28 | 1.087 |
| C8-H29 | 1.087 |
| C13-H30 | 1.076 |
| C16-H31 | 1.075 |
| C17-H32 | 1.086 |
| C17-H33 | 1.088 |
| C18-H34 | 1.085 |
| C18-H35 | 1.088 |
| C21-H36 | 1.078 |

| angle | value (degrees) |
| --- | --- |
| O1-S2-O3 | 120.9 |
| O1-S2-N4 | 110.7 |
| O1-S2-C20 | 105.6 |
| O3-S2-N4 | 105.0 |
| O3-S2-C20 | 107.8 |
| N4-S2-C20 | 105.9 |
| S2-N4-C5 | 128.3 |
| N4-C5-C6 | 107.1 |
| N4-C5-C9 | 109.0 |
| N4-C5-S19 | 114.4 |
| C6-C5-C9 | 105.3 |
| C6-C5-S19 | 117.7 |
| C9-C5-S19 | 102.6 |
| C5-C6-S7 | 103.0 |